Bond strengths (calculated, isolated molecules, 298.15 K, from a machine-learned potential, ±0.02 eV)

NC(=O)C1CCCC1C(F)(F)F

bond: radicals formed; bond dissociation enthalpy (eV)
C-F: NC(=O)C1CCCC1[C](F)F + [F]; 5.533
N-H: [NH]C(=O)C1CCCC1C(F)(F)F + [H]; 4.887
C-N: [NH2] + O=[C]C1CCCC1C(F)(F)F; 4.327
C-C: NC(=O)C1[CH]CCC1 + F[C](F)F; 4.316
C-H: NC(=O)C1CCC[C]1C(F)(F)F + [H]; 4.259
C-H: NC(=O)C1[CH]CCC1C(F)(F)F + [H]; 4.254
C-H: NC(=O)C1CC[CH]C1C(F)(F)F + [H]; 4.254
C-H: NC(=O)C1C[CH]CC1C(F)(F)F + [H]; 4.242
C-H: NC(=O)[C]1CCCC1C(F)(F)F + [H]; 4.031
C-C: N[C]=O + FC(F)(F)C1[CH]CCC1; 3.703

NC(=O)C1CCCC1C=O

N-H: [NH]C(=O)C1CCCC1C=O + [H]; 4.950
C-N: [NH2] + O=[C]C1CCCC1C=O; 4.375
C-H: NC(=O)C1[CH]CCC1C=O + [H]; 4.300
C-H: NC(=O)C1C[CH]CC1C=O + [H]; 4.219
C-H: NC(=O)C1CC[CH]C1C=O + [H]; 4.209
C-H: NC(=O)[C]1CCCC1C=O + [H]; 3.952
C-H: NC(=O)C1CCCC1[C]=O + [H]; 3.910
C-C: N[C]=O + O=CC1[CH]CCC1; 3.761
C-H: NC(=O)C1CCC[C]1C=O + [H]; 3.664
C-C: NC(=O)C1[CH]CCC1 + [CH]=O; 3.609

NC(=O)C1CCCC1CO

N-H: [NH]C(=O)C1CCCC1CO + [H]; 4.942
O-H: NC(=O)C1CCCC1C[O] + [H]; 4.588
C-N: [NH2] + O=[C]C1CCCC1CO; 4.387
C-H: NC(=O)C1CC[CH]C1CO + [H]; 4.260
C-H: NC(=O)C1C[CH]CC1CO + [H]; 4.227
C-H: NC(=O)C1[CH]CCC1CO + [H]; 4.205
C-O: [CH2]C1CCCC1C(N)=O + [OH]; 4.201
C-H: NC(=O)C1CCC[C]1CO + [H]; 4.185
C-H: NC(=O)C1CCCC1[CH]O + [H]; 4.094
C-H: NC(=O)[C]1CCCC1CO + [H]; 4.012
C-C: N[C]=O + OCC1[CH]CCC1; 3.812
C-C: NC(=O)C1[CH]CCC1 + [CH2]O; 3.779

NC(=O)C1CCCC1F

C-F: NC(=O)C1[CH]CCC1 + [F]; 4.895
N-H: [NH]C(=O)C1CCCC1F + [H]; 4.882
C-N: [NH2] + O=[C]C1CCCC1F; 4.315
C-H: NC(=O)C1CC[CH]C1F + [H]; 4.278
C-H: NC(=O)C1CCC[C]1F + [H]; 4.247
C-H: NC(=O)C1[CH]CCC1F + [H]; 4.245
C-H: NC(=O)C1C[CH]CC1F + [H]; 4.207
C-H: NC(=O)[C]1CCCC1F + [H]; 3.956
C-C: N[C]=O + FC1[CH]CCC1; 3.675

NC(=O)C1CCCC1N

N-H: [NH]C(=O)C1CCCC1N + [H]; 4.937
C-N: [NH2] + NC1CCCC1[C]=O; 4.401
N-H: [NH]C1CCCC1C(N)=O + [H]; 4.382
C-H: NC(=O)C1[CH]CCC1N + [H]; 4.224
C-H: NC(=O)C1CC[CH]C1N + [H]; 4.206
C-H: NC(=O)C1C[CH]CC1N + [H]; 4.200
C-H: N[C]1CCCC1C(N)=O + [H]; 3.973
C-H: NC(=O)[C]1CCCC1N + [H]; 3.929
C-C: N[C]=O + NC1[CH]CCC1; 3.815
C-N: NC(=O)C1[CH]CCC1 + [NH2]; 3.778

NC(=O)C1CCCC1OS(=O)(=O)O

N-H: [NH]C(=O)C1CCCC1OS(=O)(=O)O + [H]; 5.032
O-H: NC(=O)C1CCCC1OS([O])(=O)=O + [H]; 4.933
C-N: [NH2] + O=[C]C1CCCC1OS(=O)(=O)O; 4.560
C-H: NC(=O)C1C[CH]CC1OS(=O)(=O)O + [H]; 4.263
C-H: NC(=O)C1CC[CH]C1OS(=O)(=O)O + [H]; 4.249
O-S: NC(=O)C1CCCC1O[S](=O)=O + [OH]; 4.243
C-H: NC(=O)C1[CH]CCC1OS(=O)(=O)O + [H]; 4.215
C-O: NC(=O)C1[CH]CCC1 + [O]S(=O)(=O)O; 4.193
C-H: NC(=O)C1CCC[C]1OS(=O)(=O)O + [H]; 4.190
C-C: N[C]=O + O=S(=O)(O)OC1[CH]CCC1; 3.991
C-H: NC(=O)[C]1CCCC1OS(=O)(=O)O + [H]; 3.953
O-S: NC(=O)C1CCCC1[O] + O=[S](=O)O; 3.922